Computed tautomers (isolated molecules, 298.15 K, ±0.016 eV)

tautomer A	tautomer B	ΔH (A to B) (eV)	ΔG (A to B) (eV)	B at equilibrium (%)
Cc1cnc(=N)[nH]c1	Cc1cnc(N)nc1	-0.754	-0.763	>99